# Geometry and vibrations, calculated (isolated molecules, Å, at the energy minimum)

## CCO[C@@H]1CCC[C@@H]2CCCC[C@@H]2CC1, C14H26O

41
CCO[C@@H]1CCC[C@@H]2CCCC[C@@H]2CC1 C14H26O
H -0.873 -0.804 -1.951
H -1.090 -3.602 1.604
H 0.736 2.858 -2.938
C -0.448 4.659 -2.822
H 1.462 1.906 0.468
C -1.598 0.940 -0.888
H 2.883 -0.683 1.119
H -0.076 2.378 1.161
H 1.339 -4.103 1.456
H -0.366 4.871 -3.887
H -0.744 -2.127 2.486
H 0.933 0.362 2.251
C -0.240 3.187 -2.561
H 1.696 -1.574 3.120
C -0.353 -2.804 1.719
H -1.006 2.597 -3.078
C 0.983 -3.370 2.187
H 2.562 -2.179 0.259
O -0.302 2.973 -1.167
H 1.017 -0.580 -0.512
H -0.683 0.112 1.665
C 0.421 1.596 0.583
H 2.979 -2.663 2.631
H -2.181 -2.435 -0.316
C 2.160 -1.496 1.013
C -0.217 1.598 -0.801
H 0.301 5.244 -2.291
C 0.831 -0.929 0.505
H -1.433 4.969 -2.478
C -1.653 -0.561 -1.223
C 2.014 -2.256 2.326
H -2.132 1.469 -1.679
H -2.600 -0.730 -1.739
C 0.344 0.272 1.336
H -2.154 1.139 0.033
C -0.224 -2.038 0.403
H 0.139 -2.745 -0.355
H -2.131 -1.105 0.801
H 0.447 1.100 -1.520
C -1.603 -1.548 -0.049
H 0.860 -3.899 3.133

Frequencies (harmonic, cm-1): 51, 64, 85, 126, 137, 143, 182, 207, 235, 254, 274, 292, 309, 342, 378, 393, 402, 434, 457, 472, 494, 534, 572, 621, 747, 761, 811, 822, 830, 846, 860, 894, 904, 919, 922, 957, 971, 1004, 1015, 1038, 1046, 1057, 1060, 1087, 1103, 1108, 1128, 1132, 1145, 1152, 1171, 1177, 1182, 1192, 1223, 1252, 1259, 1272, 1284, 1289, 1294, 1308, 1326, 1336, 1342, 1348, 1363, 1369, 1378, 1382, 1386, 1388, 1395, 1396, 1400, 1408, 1415, 1427, 1449, 1484, 1485, 1487, 1491, 1492, 1492, 1494, 1498, 1507, 1509, 1518, 1534, 2977, 2982, 2985, 3008, 3011, 3013, 3014, 3016, 3018, 3023, 3029, 3031, 3046, 3048, 3052, 3055, 3058, 3062, 3065, 3072, 3073, 3077, 3078, 3090, 3128, 3134
Zero-point energy: 240.6 kcal/mol
Entropy at 298.15 K (vibrations below 60 cm^-1 counted as 60): 504.3 J/(mol K)
Rotational constants (GHz): 1.326, 0.293, 0.259

## CCO[C@@H]1CCC[C@@H]2CCCC[C@H]2CC1, C14H26O

41
CCO[C@@H]1CCC[C@@H]2CCCC[C@H]2CC1 C14H26O
H -3.097 -2.467 -3.075
H -2.484 -1.081 1.396
O -0.896 -2.052 -1.725
C 0.505 1.600 -0.145
H 2.155 3.529 2.896
C -2.439 -3.329 -2.980
C 0.971 -0.777 -1.085
H -1.839 1.360 1.402
H 0.454 1.762 3.310
H -1.160 0.332 2.640
H -1.078 -2.792 0.894
H -1.766 -3.344 -3.835
H 2.651 1.387 -0.158
H 1.435 -1.072 -2.027
H 0.680 -2.846 -0.681
H 0.638 1.038 -2.189
C 2.198 3.278 0.748
C 0.593 2.165 2.304
H -0.143 2.969 2.186
C 1.914 2.189 -0.277
H 1.000 0.259 1.450
H -2.012 -0.458 -0.152
H 2.040 2.581 -1.289
H 1.516 4.117 0.578
H 0.191 -1.741 1.445
H -0.981 -4.105 -1.588
C 0.066 -1.934 -0.684
H -0.790 0.417 -1.431
C -1.626 -0.706 0.835
C -1.653 -3.244 -1.693
H -3.046 -4.233 -2.995
H 3.212 3.662 0.624
H 1.780 -0.703 -0.355
C 0.281 1.070 1.278
C 0.272 0.580 -1.268
H 2.730 1.961 2.356
H -2.334 -3.249 -0.835
C 1.992 2.744 2.157
C -0.596 -1.834 0.693
C -1.127 0.545 1.567
H -0.207 2.422 -0.296

Frequencies (harmonic, cm-1): 49, 57, 70, 103, 117, 170, 195, 216, 232, 255, 261, 301, 323, 336, 367, 404, 410, 423, 443, 485, 506, 534, 587, 684, 741, 781, 807, 827, 832, 842, 873, 882, 895, 915, 924, 954, 962, 984, 991, 1030, 1056, 1068, 1072, 1080, 1103, 1116, 1124, 1134, 1143, 1149, 1161, 1174, 1190, 1198, 1219, 1247, 1257, 1260, 1272, 1289, 1304, 1308, 1320, 1333, 1346, 1356, 1364, 1372, 1377, 1380, 1389, 1390, 1390, 1399, 1403, 1408, 1413, 1420, 1440, 1481, 1484, 1489, 1492, 1492, 1495, 1500, 1500, 1507, 1509, 1532, 1536, 2960, 2979, 2983, 2999, 3003, 3008, 3011, 3015, 3019, 3021, 3037, 3039, 3043, 3044, 3048, 3049, 3061, 3062, 3070, 3075, 3076, 3085, 3099, 3125, 3127, 3134
Zero-point energy: 240.7 kcal/mol
Entropy at 298.15 K (vibrations below 60 cm^-1 counted as 60): 506.1 J/(mol K)
Rotational constants (GHz): 1.351, 0.310, 0.277

## CCO[C@@H]1CCC[C@H]2CCCC[C@@H]2CC1, C14H26O

41
CCO[C@@H]1CCC[C@H]2CCCC[C@@H]2CC1 C14H26O
H 3.777 -1.041 1.008
C -0.149 -1.576 0.116
C 1.015 -0.667 0.544
C -1.349 0.525 -1.923
C -3.392 -0.349 1.853
C -1.544 -0.941 0.204
C 4.083 -0.293 0.268
H -3.131 2.010 -0.651
H -0.164 -2.460 0.758
H -2.842 1.725 1.792
H 5.497 1.309 0.088
H -3.782 0.386 -0.782
H -2.046 -0.128 -2.458
H 6.059 -0.049 1.073
H -1.283 -0.280 2.236
C -1.986 -0.901 1.671
H -4.107 -1.013 1.358
H 1.675 -1.224 1.210
O 3.003 0.551 -0.071
H -1.918 -1.909 2.088
H 0.032 -1.954 -0.889
C -1.663 0.453 -0.428
C 0.076 0.231 -2.408
H 0.236 -0.841 -2.515
C 5.195 0.565 0.821
H 0.853 1.701 -0.999
H 0.150 0.632 -3.420
H 4.420 -0.833 -0.625
H -0.976 1.121 0.103
H -1.594 1.543 -2.238
H -2.242 -1.599 -0.332
H 1.999 1.194 -2.215
H -4.511 1.428 1.336
C -3.076 1.009 -0.219
H 4.862 1.082 1.719
H 2.234 -0.998 -1.188
C 1.876 -0.140 -0.601
C -3.496 1.041 1.243
H 0.658 0.188 1.122
H -3.656 -0.328 2.911
C 1.205 0.832 -1.561

Frequencies (harmonic, cm-1): 40, 50, 79, 90, 124, 172, 196, 215, 238, 242, 250, 305, 323, 328, 354, 383, 408, 428, 442, 448, 508, 536, 579, 593, 733, 785, 804, 822, 842, 865, 873, 890, 896, 916, 924, 962, 970, 999, 1014, 1050, 1055, 1062, 1081, 1085, 1109, 1118, 1132, 1138, 1149, 1151, 1156, 1171, 1182, 1190, 1225, 1247, 1261, 1270, 1272, 1291, 1305, 1307, 1321, 1332, 1340, 1345, 1353, 1370, 1378, 1381, 1388, 1390, 1391, 1397, 1401, 1408, 1410, 1420, 1443, 1480, 1488, 1492, 1492, 1493, 1495, 1498, 1506, 1508, 1508, 1532, 1533, 2955, 2980, 2984, 3001, 3004, 3009, 3014, 3016, 3017, 3020, 3035, 3039, 3042, 3046, 3049, 3049, 3060, 3062, 3071, 3076, 3077, 3086, 3089, 3099, 3129, 3135
Zero-point energy: 240.6 kcal/mol
Entropy at 298.15 K (vibrations below 60 cm^-1 counted as 60): 508.7 J/(mol K)
Rotational constants (GHz): 1.076, 0.307, 0.272

## N#Cc1ccc(CC(=O)C(=O)CCF)cc1, C12H10FNO2

26
N#Cc1ccc(CC(=O)C(=O)CCF)cc1 C12H10FNO2
N -2.929 -0.046 4.516
C -0.786 1.440 2.178
C -2.362 -0.015 1.058
C -0.719 1.202 -0.226
O -0.160 -1.139 -2.603
H -3.191 -0.705 1.109
C 2.111 -1.868 -0.105
H 1.563 -2.848 -1.947
H 2.791 -2.666 0.188
O 2.295 0.970 -1.528
C -1.861 0.551 2.230
H 2.843 -1.617 -2.083
H -2.164 -0.138 -1.071
H 0.617 2.442 0.908
H -0.404 1.873 3.090
F 0.895 -2.089 0.528
H 0.305 2.546 -1.566
C 1.896 -1.871 -1.605
C 0.857 -0.861 -2.011
H -0.734 1.335 -2.368
C -0.049 1.518 -1.542
C -1.789 0.311 -0.162
C -2.451 0.220 3.495
H 2.497 -0.912 0.243
C 1.150 0.611 -1.679
C -0.220 1.757 0.953

Frequencies (harmonic, cm-1): 15, 22, 41, 56, 65, 102, 116, 142, 185, 218, 272, 316, 357, 387, 407, 409, 457, 502, 528, 548, 550, 581, 655, 658, 699, 729, 779, 837, 853, 857, 900, 922, 975, 978, 993, 1026, 1042, 1079, 1111, 1134, 1181, 1200, 1216, 1225, 1235, 1266, 1298, 1314, 1327, 1350, 1365, 1421, 1446, 1452, 1472, 1529, 1546, 1614, 1659, 1761, 1769, 2281, 3064, 3079, 3082, 3130, 3144, 3148, 3184, 3196, 3211, 3214
Zero-point energy: 122.8 kcal/mol
Entropy at 298.15 K (vibrations below 60 cm^-1 counted as 60): 519.9 J/(mol K)
Rotational constants (GHz): 0.916, 0.335, 0.302

## F[C@@H]1NCS[C@@H]1/N=C/[C@@H]1CCSCS1, C8H13FN2S3

27
F[C@@H]1NCS[C@@H]1/N=C/[C@@H]1CCSCS1 C8H13FN2S3
C 2.166 -1.175 -0.437
C -0.187 1.284 -0.848
C -2.602 -0.758 -1.532
H -1.164 -0.816 0.968
C -1.611 1.600 -0.503
H -3.185 -1.236 -2.316
H 3.058 -1.453 -1.000
H -3.053 1.582 1.067
F 1.104 -1.894 -0.916
H 2.060 0.672 -1.608
N 0.571 0.608 -0.088
S 3.169 1.057 0.487
C 1.903 0.332 -0.580
H 1.497 -1.241 1.432
C 3.395 -0.561 1.400
C -2.071 1.146 0.880
H -2.474 -0.560 2.121
S -3.331 -1.217 0.046
H -1.575 -1.120 -1.587
S -2.663 1.013 -1.871
H 0.151 1.658 -1.821
H -1.369 1.559 1.609
H -1.727 2.686 -0.570
H 3.334 -0.388 2.468
C -2.142 -0.361 1.102
N 2.367 -1.469 0.959
H 4.378 -0.947 1.141

Frequencies (harmonic, cm-1): 17, 46, 64, 69, 102, 144, 208, 211, 249, 252, 311, 324, 333, 357, 407, 432, 471, 494, 538, 653, 664, 688, 694, 704, 749, 775, 799, 820, 872, 894, 907, 940, 969, 975, 995, 1043, 1084, 1100, 1114, 1122, 1145, 1151, 1191, 1197, 1208, 1237, 1263, 1271, 1295, 1318, 1331, 1350, 1359, 1383, 1388, 1405, 1435, 1464, 1474, 1493, 1511, 1708, 3025, 3032, 3036, 3046, 3054, 3070, 3079, 3090, 3095, 3129, 3133, 3163, 3491
Zero-point energy: 133.8 kcal/mol
Entropy at 298.15 K (vibrations below 60 cm^-1 counted as 60): 500.3 J/(mol K)
Rotational constants (GHz): 0.911, 0.281, 0.261

## F[C@@H]1NCS[C@@H]1/N=C\[C@H]1CCSCS1, C8H13FN2S3

27
F[C@@H]1NCS[C@@H]1/N=C\[C@H]1CCSCS1 C8H13FN2S3
N 0.511 1.063 0.088
S -2.025 -2.182 -3.191
C 0.278 0.207 -0.824
F -0.766 2.699 1.855
H 0.428 -1.616 0.264
H 0.102 -2.385 -4.194
C 0.431 0.663 1.479
S 2.014 0.022 2.082
C -2.369 -1.136 -1.760
H -1.719 -2.566 -0.296
H 1.638 2.911 1.302
H -1.935 -0.921 0.318
C -0.276 -1.798 -3.359
N 1.496 2.662 2.277
H 2.569 1.676 3.770
H 0.039 1.654 3.362
S 0.746 -2.244 -1.941
H 3.479 1.991 2.273
C -0.055 -1.256 -0.646
H -0.153 -0.743 -3.604
H -2.213 -0.090 -2.031
C -1.562 -1.511 -0.524
H -0.355 -0.062 1.695
C 0.257 1.930 2.329
H -3.432 -1.266 -1.562
C 2.512 1.729 2.686
H 0.360 0.568 -1.846

Frequencies (harmonic, cm-1): 18, 37, 67, 92, 99, 146, 193, 217, 220, 267, 299, 314, 331, 381, 397, 467, 512, 532, 537, 578, 671, 683, 696, 725, 756, 786, 801, 810, 890, 892, 903, 932, 946, 958, 980, 1063, 1076, 1090, 1113, 1118, 1137, 1146, 1184, 1198, 1209, 1240, 1261, 1285, 1294, 1297, 1330, 1339, 1365, 1384, 1392, 1414, 1443, 1469, 1474, 1497, 1511, 1694, 3024, 3045, 3056, 3065, 3072, 3079, 3091, 3092, 3112, 3118, 3130, 3165, 3483
Zero-point energy: 133.9 kcal/mol
Entropy at 298.15 K (vibrations below 60 cm^-1 counted as 60): 498.8 J/(mol K)
Rotational constants (GHz): 1.090, 0.238, 0.212